## Geometry and vibrations (calculated, gas phase, Å, at the energy minimum)

### C[S@@](=O)/C=C/C=C\C=C/c1ccc(F)cc1, C13H13FOS

29
C[S@@](=O)/C=C/C=C\C=C/c1ccc(F)cc1
C 1.104 -0.648 1.598
C -0.724 1.601 4.037
C -0.480 0.740 2.974
C 0.583 -0.621 0.353
H -1.983 0.116 -3.913
S -1.289 -2.147 -4.567
O -0.378 -3.103 -3.897
C -0.301 0.399 -0.173
C 1.848 0.659 3.561
H 0.900 -1.402 -0.325
H -0.448 1.283 0.434
H -0.926 -0.541 -6.301
C -0.913 0.358 -1.378
H 2.422 1.835 5.281
C 1.624 1.523 4.624
H -1.717 1.963 4.256
H 1.838 -1.416 1.812
C -1.400 -0.714 -3.531
C 0.337 1.984 4.837
C -0.839 -0.743 -2.315
C 0.810 0.270 2.707
H -0.154 -2.115 -6.633
H -1.306 0.405 2.364
F 0.109 2.816 5.865
C -0.342 -1.356 -5.877
H -1.508 1.212 -1.678
H 2.848 0.286 3.382
H -0.307 -1.648 -2.046
H 0.591 -0.994 -5.452

Harmonic vibrations (cm^-1): 20, 34, 36, 64, 72, 126, 144, 186, 207, 219, 237, 277, 315, 324, 358, 391, 421, 426, 433, 484, 513, 559, 585, 641, 690, 692, 720, 754, 770, 797, 800, 833, 847, 850, 870, 950, 964, 971, 975, 985, 996, 1014, 1024, 1034, 1113, 1116, 1142, 1178, 1194, 1216, 1250, 1267, 1279, 1316, 1320, 1329, 1334, 1400, 1436, 1453, 1472, 1474, 1548, 1598, 1632, 1654, 1660, 1670, 3043, 3151, 3152, 3157, 3160, 3169, 3172, 3180, 3184, 3188, 3197, 3216, 3217
Zero-point energy: 141.3 kcal/mol
Entropy at 298.15 K (vibrations below 60 cm^-1 counted as 60): 532.8 J/(mol K)
Rotational constants (GHz): 1.881, 0.120, 0.117

### C[S@@](=O)/C=C/C=C/C=C/c1ccc([N+](=O)[O-])cc1, C13H13NO3S

31
C[S@@](=O)/C=C/C=C/C=C/c1ccc([N+](=O)[O-])cc1
H -1.971 5.583 -1.098
H 0.900 -2.113 1.121
C -1.108 3.612 -0.920
C 0.741 -0.917 -0.605
O -2.788 7.000 0.644
C 1.618 -3.208 -0.615
C 0.181 0.243 0.040
H -0.960 3.491 -1.985
C -0.730 2.577 -0.057
H -0.631 1.978 2.015
H 1.255 -7.054 0.422
O -2.568 6.248 2.664
O 2.615 -5.284 -2.347
N -2.447 6.148 1.451
C 1.344 -6.855 -0.645
C 1.932 -4.351 0.009
H 0.009 1.384 -1.702
C -0.924 2.753 1.321
C -1.482 3.917 1.819
H 0.026 0.176 1.111
H -1.633 4.065 2.876
C 1.063 -2.052 0.050
H 1.830 -4.508 1.076
H 1.620 -7.763 -1.174
H 0.423 -6.438 -1.047
C -0.152 1.364 -0.629
C -1.852 4.915 0.927
H 0.905 -0.864 -1.677
C -1.673 4.783 -0.439
S 2.669 -5.668 -0.919
H 1.788 -3.160 -1.686

Harmonic vibrations (cm^-1): 14, 25, 31, 49, 55, 88, 103, 132, 166, 178, 198, 227, 238, 259, 291, 329, 344, 367, 377, 416, 423, 472, 502, 510, 532, 590, 642, 680, 691, 696, 759, 763, 784, 839, 839, 844, 877, 879, 903, 948, 951, 974, 982, 992, 994, 1028, 1031, 1118, 1123, 1134, 1153, 1161, 1193, 1202, 1241, 1258, 1302, 1325, 1326, 1329, 1334, 1345, 1371, 1383, 1444, 1454, 1472, 1534, 1580, 1616, 1642, 1648, 1667, 1674, 3043, 3145, 3148, 3150, 3150, 3156, 3161, 3162, 3171, 3188, 3203, 3235, 3235
Zero-point energy: 147.5 kcal/mol
Entropy at 298.15 K (vibrations below 60 cm^-1 counted as 60): 574.7 J/(mol K)
Rotational constants (GHz): 2.059, 0.074, 0.072

### C[S@@](=O)/C=C/C=C\C=C\c1ccc([N+](=O)[O-])cc1, C13H13NO3S

31
C[S@@](=O)/C=C/C=C\C=C\c1ccc([N+](=O)[O-])cc1
C 0.659 -1.469 -1.127
O -3.229 -0.933 -6.118
H 2.535 -2.070 0.636
C 1.846 -1.319 1.004
H 2.301 0.362 4.734
C -0.367 -1.140 -2.112
N -3.280 -0.297 -5.075
H 0.353 0.567 2.378
H 0.972 4.056 5.325
O -4.110 0.565 -4.824
C 1.226 0.177 2.887
C -2.272 -0.589 -4.052
C 2.049 -0.826 2.246
C 1.478 0.677 4.103
H 2.336 2.929 5.559
H 1.865 3.439 3.902
C -0.378 -1.835 -3.328
H -1.343 -2.099 -5.242
H 2.892 -1.202 2.814
C -2.297 0.124 -2.860
H 0.082 -0.182 0.438
H 1.377 -2.222 -1.433
S 0.343 1.848 4.795
C 0.787 -0.932 0.102
C -1.343 -0.155 -1.898
C -1.326 -1.568 -4.304
H -3.052 0.878 -2.706
H -1.361 0.402 -0.972
H 0.368 -2.597 -3.507
O -0.624 2.199 3.730
C 1.513 3.211 4.905

Harmonic vibrations (cm^-1): 14, 25, 33, 51, 56, 89, 106, 139, 163, 181, 199, 227, 237, 265, 293, 321, 332, 370, 392, 416, 452, 483, 505, 530, 534, 631, 648, 683, 692, 696, 751, 772, 776, 834, 843, 844, 860, 880, 894, 951, 959, 974, 984, 994, 998, 1015, 1031, 1046, 1117, 1124, 1134, 1161, 1200, 1203, 1235, 1265, 1296, 1313, 1329, 1336, 1351, 1356, 1384, 1432, 1453, 1455, 1472, 1534, 1580, 1605, 1643, 1647, 1662, 1672, 3044, 3146, 3151, 3153, 3161, 3169, 3172, 3174, 3188, 3189, 3205, 3236, 3236
Zero-point energy: 147.7 kcal/mol
Entropy at 298.15 K (vibrations below 60 cm^-1 counted as 60): 574.2 J/(mol K)
Rotational constants (GHz): 0.797, 0.107, 0.095

### C[S@@](=O)/C=C/C=C\C=C\c1ccccc1, C13H14OS

29
C[S@@](=O)/C=C/C=C\C=C\c1ccccc1
H 5.499 -2.120 1.987
H 4.481 0.558 -1.193
H 0.080 0.142 0.196
C 4.184 -0.045 -0.344
C -1.659 1.664 -1.313
H 2.303 1.314 -1.540
O -3.740 -0.680 1.651
H 3.121 -2.183 2.678
C -3.815 1.074 -0.300
C -2.482 0.962 -0.353
C 2.836 -0.075 0.028
C -0.313 1.559 -1.408
C 1.876 0.707 -0.748
S -4.704 0.210 0.964
H 1.439 -0.896 1.452
C 0.540 0.741 -0.579
H -2.171 2.320 -2.007
C -5.663 -0.825 -0.153
C 4.761 -1.550 1.442
H -6.304 -1.450 0.464
C 2.470 -0.858 1.132
H 6.174 -0.738 0.045
H -4.971 -1.432 -0.732
H -2.022 0.298 0.370
H -4.398 1.720 -0.946
H -6.268 -0.191 -0.799
H 0.186 2.139 -2.176
C 5.139 -0.775 0.353
C 3.422 -1.586 1.828

Harmonic vibrations (cm^-1): 19, 30, 38, 71, 105, 120, 147, 188, 205, 235, 258, 272, 310, 329, 375, 407, 428, 452, 508, 535, 610, 626, 650, 692, 699, 747, 773, 778, 834, 851, 859, 878, 929, 950, 959, 974, 987, 994, 1005, 1015, 1016, 1044, 1051, 1102, 1116, 1161, 1174, 1201, 1202, 1234, 1265, 1294, 1312, 1328, 1339, 1351, 1363, 1443, 1453, 1471, 1485, 1532, 1603, 1627, 1647, 1661, 1672, 3043, 3139, 3150, 3150, 3159, 3168, 3170, 3173, 3173, 3182, 3187, 3193, 3200, 3210
Zero-point energy: 146.2 kcal/mol
Entropy at 298.15 K (vibrations below 60 cm^-1 counted as 60): 519.7 J/(mol K)
Rotational constants (GHz): 1.189, 0.167, 0.149